Calculated geometry and vibrations (isolated molecules, Å, at the energy minimum)

O=C(Nc1ccn[nH]1)c1ccc(C(F)F)n1C#Cc1cccnn1, C15H10F2N6O:

Harmonic vibrations (cm^-1): 20, 26, 28, 47, 58, 71, 80, 87, 97, 117, 140, 167, 199, 202, 261, 270, 333, 357, 372, 372, 402, 403, 442, 445, 527, 533, 568, 579, 593, 601, 613, 642, 668, 673, 686, 720, 737, 752, 759, 809, 817, 822, 825, 847, 886, 894, 905, 935, 959, 1003, 1014, 1033, 1042, 1048, 1058, 1063, 1084, 1106, 1111, 1114, 1159, 1165, 1192, 1226, 1247, 1252, 1297, 1322, 1356, 1357, 1368, 1383, 1398, 1412, 1435, 1452, 1507, 1511, 1545, 1575, 1589, 1624, 1627, 1646, 1704, 2335, 3116, 3200, 3211, 3222, 3254, 3256, 3273, 3280, 3582, 3653
Zero-point energy: 633 kJ/mol
Entropy at 298.15 K (vibrations below 60 cm^-1 counted as 60): 623.4 J/(mol K)
Rotational constants (GHz): 0.247, 0.203, 0.114

34
O=C(Nc1ccn[nH]1)c1ccc(C(F)F)n1C#Cc1cccnn1 C15H10F2N6O
N 3.17 -2.33 -0.20
H -0.30 5.29 0.30
N -2.80 -4.33 -0.14
C 0.06 4.27 0.22
C 4.43 -1.91 -0.24
H -2.86 4.54 0.34
C 2.48 -0.13 -0.09
N -0.89 1.94 0.13
H -3.76 -2.50 -0.03
C -1.07 3.31 0.21
F 0.80 4.16 -0.91
H 0.34 -3.29 -0.14
C 0.30 1.32 0.06
O -3.67 -0.44 0.07
H -0.51 -0.72 0.02
H -4.15 2.14 0.25
N 2.19 -1.44 -0.12
C 3.79 0.37 -0.13
H 3.98 1.43 -0.11
H 5.17 -2.70 -0.31
C -3.09 2.32 0.23
C -2.15 1.33 0.14
C -1.67 -2.40 -0.06
C -0.73 -3.41 -0.13
F 0.90 4.03 1.26
C 1.34 0.72 -0.01
C 4.80 -0.56 -0.21
H 5.84 -0.28 -0.25
H -1.16 -5.60 -0.24
C -1.50 -4.58 -0.18
C -2.42 3.57 0.27
C -2.48 -0.12 0.07
N -2.89 -2.99 -0.07
N -1.48 -1.02 0.01

Fc1ncsc1Cl, C3HClFNS:

Harmonic vibrations (cm^-1): 180, 197, 286, 381, 497, 511, 623, 683, 694, 801, 873, 1021, 1090, 1281, 1385, 1454, 1602, 3241
Zero-point energy: 100 kJ/mol
Entropy at 298.15 K (vibrations below 60 cm^-1 counted as 60): 330.9 J/(mol K)
Rotational constants (GHz): 2.636, 1.887, 1.100

8
Fc1ncsc1Cl C3HClFNS
F 0.89 -0.35 -2.02
N 0.43 1.17 -0.36
C -0.13 1.20 0.82
H -0.21 2.10 1.41
Cl -0.41 -2.69 -0.38
S -0.74 -0.29 1.41
C 0.38 -0.10 -0.83
C -0.21 -1.04 -0.05